# Computed vibrations of c1ncc2c(n1)[C@H]1CCC[C@H]1N2, C9H11N3 (isolated molecules, harmonic)

Harmonic vibrations (cm^-1): 60, 112, 210, 234, 293, 372, 422, 440, 494, 529, 562, 585, 637, 675, 764, 792, 821, 846, 874, 898, 911, 918, 927, 955, 967, 1001, 1040, 1068, 1111, 1127, 1147, 1180, 1201, 1225, 1235, 1260, 1280, 1305, 1310, 1325, 1337, 1341, 1361, 1372, 1415, 1460, 1486, 1496, 1501, 1512, 1619, 1635, 3038, 3050, 3054, 3062, 3093, 3108, 3110, 3118, 3172, 3199, 3608
Zero-point energy: 5.285 eV
Entropy at 298.15 K (vibrations below 60 cm^-1 counted as 60): 387.6 J/(mol K)
Rotational constants (GHz): 2.173, 0.780, 0.650